Deprotonation enthalpies, computed (gas phase, 298.15 K, from a machine-learned potential, ±2 kJ/mol)

**CN(C)c1nc(CN)c[nH]1**

ion formed,atom,deprotonation enthalpy (kJ/mol)
CN(C)c1nc(CN)c[n-]1,N,1445.2
CN(C)c1nc(C[NH-])c[nH]1,N,1662.8

**CC#CC1NC(=O)C1Cl**

ion formed,atom,deprotonation enthalpy (kJ/mol)
CC#CC1[N-]C(=O)C1Cl,N,1443.7
CC#CC1NC(=O)[C-]1Cl,C,1512.2

**CS(=O)(=O)CC(=O)Nc1cccc(C2CC2)c1**

ion formed,atom,deprotonation enthalpy (kJ/mol)
CS(=O)(=O)[CH-]C(=O)Nc1cccc(C2CC2)c1,C,1409.8
CS(=O)(=O)CC(=O)[N-]c1cccc(C2CC2)c1,N,1415.7
[CH2-]S(=O)(=O)CC(=O)Nc1cccc(C2CC2)c1,C,1478.5

**COc1cc(C(=O)Nc2nnc(B(O)OC(C)=O)s2)c[nH]1**

ion formed,atom,deprotonation enthalpy (kJ/mol)
COc1cc(C(=O)Nc2nnc(B(O)OC(C)=O)s2)c[n-]1,N,1388.9
COc1cc(C(=O)[N-]c2nnc(B(O)OC(C)=O)s2)c[nH]1,N,1396.2
[CH2-]C(=O)OB(O)c1nnc(NC(=O)c2c[nH]c(OC)c2)s1,C,1475.0